Electron affinities of radicals, computed (isolated molecules, 298.15 K, from a machine-learned potential, ±0.5 kcal/mol):

radical	anion	electron affinity (kcal/mol)
C=C[C]1CC(C2CC2)CCC1=O	C=C[C-]1CC(C2CC2)CCC1=O	41.8
C=CC1CC(C2CC2)C[CH]C1=O	C=CC1CC(C2CC2)C[CH-]C1=O	39.6
C=C[C]1CC(C=O)CCC1=O	C=C[C-]1CC(C=O)CCC1=O	47.9
C=CC1C[C](C=O)CCC1=O	C=CC1C[C-](C=O)CCC1=O	48.4
C=CC1CC(C=O)C[CH]C1=O	C=CC1CC(C=O)C[CH-]C1=O	46.2
C=C[C]1CC(CC)CCC1=O	C=C[C-]1CC(CC)CCC1=O	41.8
C=CC1CC(CC)C[CH]C1=O	C=CC1CC(CC)C[CH-]C1=O	40.7